# Computed conformers (gas phase, atoms numbered as in the SMILES, hydrogens last, from a machine-learned potential, ±0.1 kcal/mol)

## C=C(C)[C@@H](O)/C=C/C(=O)c1ccc(Cl)cc1

conformer: shape | relative energy (kcal/mol)
- 1: C1-C2-C4-O5 117°; C2-C4-O5-H23 -55°; C2-C4-C6-C7 -121°; C6-C7-C8-O9 -9°; C7-C8-C10-C11 -15° | 0.00
- 2: C1-C2-C4-O5 118°; C2-C4-O5-H23 -57°; C2-C4-C6-C7 -119°; C6-C7-C8-O9 10°; C7-C8-C10-C11 13° | 0.07
- 3: C1-C2-C4-O5 -13°; C2-C4-O5-H23 -54°; C2-C4-C6-C7 -122°; C6-C7-C8-O9 12°; C7-C8-C10-C11 -166° | 0.92

## C=C(C)[C@@H](O)/C=C\C(=O)c1ccc(Cl)cc1

- 1: C1-C2-C4-O5 -6°; C2-C4-O5-H23 -169°; C2-C4-C6-C7 158°; C6-C7-C8-O9 30°; C7-C8-C10-C11 -166°; hydrogen bond O5-H···O9 2.04 Å | 0.00
- 2: C1-C2-C4-O5 136°; C2-C4-O5-H23 -170°; C2-C4-C6-C7 163°; C6-C7-C8-O9 25°; C7-C8-C10-C11 15°; hydrogen bond O5-H···O9 1.98 Å | 0.02
- 3: C1-C2-C4-O5 -144°; C2-C4-O5-H23 -165°; C2-C4-C6-C7 159°; C6-C7-C8-O9 29°; C7-C8-C10-C11 -165°; hydrogen bond O5-H···O9 2.03 Å | 0.79
- 4: C1-C2-C4-O5 129°; C2-C4-O5-H23 -173°; C2-C4-C6-C7 -160°; C6-C7-C8-O9 -14°; C7-C8-C10-C11 -20°; hydrogen bond O5-H···O9 1.82 Å | 1.45
- 5: C1-C2-C4-O5 -146°; C2-C4-O5-H23 69°; C2-C4-C6-C7 -62°; C6-C7-C8-O9 -36°; C7-C8-C10-C11 166°; hydrogen bond O5-H···O9 1.86 Å | 1.46